**Geometry, calculated (isolated molecules, Å, at the energy minimum)**

35
C15H15N3OS
C 1.35 -0.41 -2.33
C -3.67 1.13 0.28
C 1.34 2.38 0.46
C 0.36 1.87 -0.56
H 3.89 0.43 -1.25
C -4.25 -0.46 2.25
C 3.51 -0.52 -0.93
C 3.49 -2.53 0.23
N -2.47 -1.78 2.97
O -0.09 2.58 -1.44
S 2.03 -2.58 -0.67
C -1.50 0.47 0.15
C -0.12 0.43 -0.42
N -2.47 1.28 -0.36
H 0.52 -0.09 0.30
C -2.10 -0.25 1.17
H -4.53 1.70 0.01
H 0.92 2.22 1.46
H 2.25 1.78 0.40
C -1.68 -1.25 2.08
H -0.48 -1.30 -1.61
C 4.18 -1.38 -0.01
H 3.75 -3.35 0.87
H -5.30 -0.20 2.39
C -0.06 -0.31 -1.76
N -3.79 -1.37 3.06
H 1.72 0.58 -2.59
C -3.46 0.16 1.25
H -2.29 1.95 -1.10
H -0.66 -1.63 2.08
H 5.12 -1.15 0.46
H 1.31 -0.98 -3.26
H -0.70 0.21 -2.48
C 2.33 -1.04 -1.38
H 1.55 3.43 0.30
SMILES: CC(=O)[C@H](CCc1cccs1)c1[nH]cc2cnncc12

39
C12H22F2N2O
H 2.10 -0.32 -0.67
H 1.52 -0.11 2.45
C -0.66 0.79 1.14
H -0.72 2.90 1.60
H 1.10 2.95 0.43
C 0.91 -1.81 0.30
H -0.86 -2.14 -2.27
C -1.74 0.83 0.06
H -0.30 1.87 2.97
H -3.31 -0.33 0.85
H -2.11 -1.29 -0.02
H 0.98 -2.86 -3.74
F 0.40 -1.01 -4.20
H 0.23 0.25 -2.10
C 1.78 0.71 1.77
H 1.79 1.63 2.35
H 1.76 -2.08 0.93
H -2.45 2.46 3.39
C -0.94 1.96 2.10
H 0.18 -3.60 -0.73
C 0.94 -1.86 -3.29
H 0.01 -1.86 0.91
H 0.41 2.23 -1.01
C -2.66 -0.35 -0.03
C 1.12 2.06 -0.20
H -0.80 -0.12 1.72
H 2.12 1.98 -0.63
H 2.79 0.54 1.40
N 0.11 -0.48 -1.42
C 0.78 -2.71 -0.92
H -3.27 -0.28 -0.93
H 1.77 -3.05 -1.25
N -2.33 1.88 2.57
C 0.15 -1.81 -2.01
C 1.06 -0.42 -0.31
F 2.22 -1.44 -3.09
C 0.80 0.80 0.60
H -2.95 2.27 1.86
O -1.94 1.84 -0.58
SMILES: CC(=O)[C@H](CN)C(C)(C)[C@H]1CC[C@H](C(F)F)N1

39
C12H22F2N2O
H 0.28 1.01 -2.60
H 2.25 -3.48 -0.50
F 1.68 3.35 -0.05
O -0.75 -1.66 1.81
H 0.31 0.35 1.82
C 1.51 3.15 1.28
H -1.86 2.89 1.47
H -2.11 2.15 -0.83
H -1.37 -1.35 -2.54
H -0.85 4.06 0.62
H 1.68 -1.13 1.12
N 2.03 -3.04 0.38
H 1.53 0.78 -1.38
N 0.37 1.03 1.07
C 0.23 2.40 1.57
F 1.46 4.39 1.85
C 0.73 0.28 -1.92
C 0.21 -1.62 -0.37
H 2.87 -3.09 0.94
H -0.40 2.47 -1.16
H 2.40 2.64 1.66
H -1.59 0.34 0.65
H -2.10 -3.72 1.24
C -0.69 -2.20 0.72
H -1.98 0.28 -2.25
H -2.00 -3.35 -0.51
H 0.20 -2.33 -1.21
C -1.10 2.13 -0.41
H 2.31 -1.10 -0.52
H 0.10 2.42 2.65
C -0.98 3.00 0.84
C 1.64 -1.64 0.17
C -0.32 -0.29 -0.97
H 1.15 -0.51 -2.53
C -0.72 0.74 0.11
C -1.59 -0.61 -1.77
H -0.71 -4.25 0.26
C -1.44 -3.46 0.42
H -2.38 -1.02 -1.13
SMILES: CC(=O)[C@H](CN)C(C)(C)[C@@H]1CC[C@H](C(F)F)N1

33
C10H13F2N3O5
H 0.16 -2.64 0.79
C 0.58 1.13 2.28
H 1.45 -0.50 1.28
H -0.69 -1.84 -4.13
C 3.06 3.20 0.82
C -0.18 -2.59 -0.24
C -1.82 0.09 0.44
N -2.42 1.26 0.20
O -1.05 0.04 -2.53
C 0.05 -1.17 -0.78
C 1.50 2.16 1.67
H -1.07 -2.97 -2.79
O -2.42 -0.88 0.90
C -0.41 -2.17 -3.13
O -1.49 -3.05 -0.38
H 4.02 3.44 0.40
H 0.45 -3.27 -0.81
O 0.14 1.23 -0.45
C -0.31 0.02 0.14
H 0.61 -2.55 -3.13
N 2.71 1.95 1.28
H -0.22 1.22 -1.35
H -2.04 -2.47 0.17
F 1.10 0.79 3.49
H -0.08 -0.86 2.10
N 2.13 4.10 0.93
H 1.13 -1.06 -0.93
F -0.62 1.70 2.52
C 0.44 -0.14 1.47
C -0.54 -1.01 -2.18
H -3.38 1.37 0.47
H -1.86 2.07 -0.03
O 1.07 3.40 1.51
SMILES: CC(=O)[C@H](CO)[C@](O)(CC(F)(F)c1ncno1)C(N)=O

22
C8H9N3O2
N 0.30 -2.05 2.28
H 1.81 -0.99 3.34
O -0.20 -0.35 -3.22
H 0.77 -1.63 -2.01
C 1.18 -1.12 2.48
C -0.11 -0.99 -1.97
N 1.24 -0.24 1.41
C -1.12 1.99 0.35
C 0.30 -0.68 0.46
C -0.26 -1.79 1.04
C 0.06 0.01 -0.83
H 0.93 0.65 -1.06
H -0.19 2.55 0.31
H -1.03 -2.42 0.63
H -1.18 1.51 1.33
H -0.98 -1.61 -1.78
H -1.97 2.66 0.23
N 2.70 1.77 1.18
H -1.05 0.11 -3.23
C 2.03 0.83 1.29
C -1.15 0.95 -0.73
O -2.08 0.83 -1.49
SMILES: CC(=O)[C@H](CO)c1cncn1C#N

26
C10H11N3O2
H -3.43 -0.93 1.30
N 0.29 -0.50 1.25
H -0.73 3.02 0.27
H -3.50 -1.78 -0.26
C -1.48 1.00 0.37
H 2.33 -2.26 2.28
H 0.55 1.17 -1.45
N 3.96 -1.27 -0.53
H 4.45 -2.54 1.00
C 2.50 -1.74 1.35
C 1.55 -0.88 0.80
H -1.98 -1.69 0.69
H -2.44 2.86 -0.12
C 3.68 -1.89 0.63
C 3.06 -0.44 -1.06
H -1.81 1.91 -2.06
C 1.84 -0.23 -0.41
O -1.09 2.38 -1.62
O -3.06 0.46 -1.34
H -1.75 1.08 1.43
C -0.14 0.33 0.34
C -2.88 -1.17 0.39
C -1.46 2.40 -0.25
C -2.53 0.12 -0.30
H 3.31 0.04 -1.99
N 0.73 0.53 -0.69
SMILES: CC(=O)[C@H](CO)c1nc2ccncc2[nH]1